Enthalpies of isomers (calculated, isolated molecules, 298.15 K, from a machine-learned potential, ±1.2 kJ/mol):

C5H5FOS

isomer	relative enthalpy (kJ/mol)
COc1ccc(F)s1	61
COc1cc(F)cs1	41
OCc1cscc1F	0

C12H24

isomer	relative enthalpy (kJ/mol)
CC(C)[C@H]1CC[C@@H](C(C)C)CC1	7
CC(C)[C@H]1CC[C@H](C(C)C)CC1	0